## Conformers (calculated, isolated molecules, atoms numbered as in the SMILES, hydrogens last, machine-learned potential, ±0.1 kcal/mol)

### CN[C@H]1CCS[C@H]1OC(=O)c1nc2c(s1)CCC[C@@H](C(C)(C)C)C2

conformer: shape | ΔE (kcal/mol)
- 1: C1-N2-C3-C4 64°; S6-C7-O8-C9 -77°; C7-O8-C9-O10 0°; O8-C9-C11-N12 1°; C18-C19-C20-C21 70° | 0.00
- 2: C1-N2-C3-C4 178°; S6-C7-O8-C9 -79°; C7-O8-C9-O10 0°; O8-C9-C11-N12 0°; C18-C19-C20-C21 -68° | 0.65
- 3: C1-N2-C3-C4 158°; S6-C7-O8-C9 -149°; C7-O8-C9-O10 11°; O8-C9-C11-N12 -175°; C18-C19-C20-C21 -169° | 1.69
- 4: C1-N2-C3-C4 71°; S6-C7-O8-C9 -151°; C7-O8-C9-O10 2°; O8-C9-C11-N12 2°; C18-C19-C20-C21 -47° | 1.96

### CN[C@H]1CCS[C@@H]1OC(=O)c1nc2c(s1)CCC[C@@H](C(C)(C)C)C2

- 1: C1-N2-C3-C4 171°; S6-C7-O8-C9 153°; C7-O8-C9-O10 -2°; O8-C9-C11-N12 -6°; C18-C19-C20-C21 71° | 0.00
- 2: C1-N2-C3-C4 170°; S6-C7-O8-C9 160°; C7-O8-C9-O10 1°; O8-C9-C11-N12 -173°; C18-C19-C20-C21 -165° | 0.87
- 3: C1-N2-C3-C4 170°; S6-C7-O8-C9 153°; C7-O8-C9-O10 -1°; O8-C9-C11-N12 177°; C18-C19-C20-C21 74° | 0.90
- 4: C1-N2-C3-C4 74°; S6-C7-O8-C9 159°; C7-O8-C9-O10 0°; O8-C9-C11-N12 -179°; C18-C19-C20-C21 71° | 1.23
- 5: C1-N2-C3-C4 73°; S6-C7-O8-C9 159°; C7-O8-C9-O10 1°; O8-C9-C11-N12 -1°; C18-C19-C20-C21 -47° | 1.26

### C=C(C)/C=C/C=C/C=C/S(C)(=O)=O

- 1: C1-C2-C4-C5 179°; C4-C5-C6-C7 180°; C6-C7-C8-C9 -180°; C8-C9-S10-C11 113° | 0.00
- 2: C1-C2-C4-C5 -180°; C4-C5-C6-C7 179°; C6-C7-C8-C9 -19°; C8-C9-S10-C11 -112° | 3.17
- 3: C1-C2-C4-C5 -179°; C4-C5-C6-C7 22°; C6-C7-C8-C9 180°; C8-C9-S10-C11 -112° | 3.21

### C=C(C)/C=C/C=C/C=C\S(C)(=O)=O

- 1: C1-C2-C4-C5 180°; C4-C5-C6-C7 -180°; C6-C7-C8-C9 177°; C8-C9-S10-C11 -86° | 0.00
- 2: C1-C2-C4-C5 -179°; C4-C5-C6-C7 -180°; C6-C7-C8-C9 176°; C8-C9-S10-C11 -81° | 0.04
- 3: C1-C2-C4-C5 -180°; C4-C5-C6-C7 180°; C6-C7-C8-C9 180°; C8-C9-S10-C11 179° | 2.00
- 4: C1-C2-C4-C5 -180°; C4-C5-C6-C7 -17°; C6-C7-C8-C9 178°; C8-C9-S10-C11 -84° | 2.95
- 5: C1-C2-C4-C5 -30°; C4-C5-C6-C7 180°; C6-C7-C8-C9 178°; C8-C9-S10-C11 -84° | 3.24

### C=C(C)/C=C/C=C\C=C\S(C)(=O)=O

- 1: C1-C2-C4-C5 -180°; C4-C5-C6-C7 -180°; C6-C7-C8-C9 179°; C8-C9-S10-C11 -114° | 0.00
- 2: C1-C2-C4-C5 180°; C4-C5-C6-C7 179°; C6-C7-C8-C9 -180°; C8-C9-S10-C11 -111° | 0.00
- 3: C1-C2-C4-C5 180°; C4-C5-C6-C7 176°; C6-C7-C8-C9 -38°; C8-C9-S10-C11 114° | 2.93

### O=C([C@H]1CCCCCSC1)[C@H]1C[C@@]2(F)[C@@H]1[C@@H]2[N+](=O)[O-]

- 1: O1-C2-C3-C4 14°; O1-C2-C11-C12 14°; C15-C16-N17-O18 -18° | 0.00
- 2: O1-C2-C3-C4 4°; O1-C2-C11-C12 -80°; C15-C16-N17-O18 -18° | 0.51
- 3: O1-C2-C3-C4 -134°; O1-C2-C11-C12 -15°; C15-C16-N17-O18 163° | 0.54
- 4: O1-C2-C3-C4 -150°; O1-C2-C11-C12 -111°; C15-C16-N17-O18 -18° | 0.89
- 5: O1-C2-C3-C4 -143°; O1-C2-C11-C12 -37°; C15-C16-N17-O18 -17° | 1.81